Proton affinities, calculated (gas phase, 298.15 K, machine-learned potential, ±2 kJ/mol):

O=C(C=CCO)C(F)F:

{"ion_formed": "OCC=CC(=[OH+])C(F)F", "atom": "O", "proton_affinity_kj_per_mol": 808}

C#CC(=O)C1CC1:

{"ion_formed": "C#CC(=[OH+])C1CC1", "atom": "O", "proton_affinity_kj_per_mol": 840}

CN(C)C1Cc2sccc2CN1:

{"ion_formed": "C[NH+](C)C1Cc2sccc2CN1", "atom": "N", "proton_affinity_kj_per_mol": 975}
{"ion_formed": "CN(C)C1Cc2sccc2C[NH2+]1", "atom": "N", "proton_affinity_kj_per_mol": 955}

NCc1nc(-c2ccccc2)co1:

{"ion_formed": "NCc1[nH+]c(-c2ccccc2)co1", "atom": "N", "proton_affinity_kj_per_mol": 943}
{"ion_formed": "[NH3+]Cc1nc(-c2ccccc2)co1", "atom": "N", "proton_affinity_kj_per_mol": 911}